Conformers of CC(=O)NC(c1ccccc1)c1ccccc1, computed (isolated molecules, atoms numbered as in the SMILES, hydrogens last, from a machine-learned potential, ±0.4 kJ/mol)

conformer  shape                                                                    ΔE (kJ/mol)
1          C1-C2-N4-C5 179°; C2-N4-C5-C6 -147°; N4-C5-C6-C7 -86°; N4-C5-C12-C13 4°  0.00
2          C1-C2-N4-C5 179°; C2-N4-C5-C6 -147°; N4-C5-C6-C7 89°; N4-C5-C12-C13 7°   0.02
3          C1-C2-N4-C5 -170°; C2-N4-C5-C6 -137°; N4-C5-C6-C7 5°; N4-C5-C12-C13 88°  0.15
4          C1-C2-N4-C5 174°; C2-N4-C5-C6 -93°; N4-C5-C6-C7 97°; N4-C5-C12-C13 -16°  0.28